# Conformers, computed (gas phase, atoms numbered as in the SMILES, hydrogens last, machine-learned potential, ±0.4 kJ/mol)

## C=C/C=C(/NC(C)=O)C(=O)P(C)C

conformer: shape | energy above the lowest (kJ/mol)
- 1: C1-C2-C3-C4 -175°; C3-C4-N5-C6 -6°; C4-N5-C6-C7 179°; C3-C4-C9-O10 -165°; C4-C9-P11-C12 60°; hydrogen bond N5-H···O10 2.03 Å | 0.00
- 2: C1-C2-C3-C4 175°; C3-C4-N5-C6 6°; C4-N5-C6-C7 180°; C3-C4-C9-O10 164°; C4-C9-P11-C12 -162°; hydrogen bond N5-H···O10 2.03 Å | 0.02
- 3: C1-C2-C3-C4 180°; C3-C4-N5-C6 -30°; C4-N5-C6-C7 -175°; C3-C4-C9-O10 -33°; C4-C9-P11-C12 -64° | 8.76
- 4: C1-C2-C3-C4 46°; C3-C4-N5-C6 -1°; C4-N5-C6-C7 175°; C3-C4-C9-O10 -159°; C4-C9-P11-C12 45° | 18.79

## C=C/C=C(\NC(C)=O)C(=O)S

- 1: C1-C2-C3-C4 179°; C3-C4-N5-C6 54°; C4-N5-C6-C7 165°; C3-C4-C9-O10 173°; C4-C9-S11-H20 179° | 0.00
- 2: C1-C2-C3-C4 -176°; C3-C4-N5-C6 74°; C4-N5-C6-C7 1°; C3-C4-C9-O10 8°; C4-C9-S11-H20 -180° | 7.87
- 3: C1-C2-C3-C4 175°; C3-C4-N5-C6 -63°; C4-N5-C6-C7 7°; C3-C4-C9-O10 -172°; C4-C9-S11-H20 180° | 12.05
- 4: C1-C2-C3-C4 53°; C3-C4-N5-C6 50°; C4-N5-C6-C7 168°; C3-C4-C9-O10 178°; C4-C9-S11-H20 -178° | 19.89
- 5: C1-C2-C3-C4 -34°; C3-C4-N5-C6 143°; C4-N5-C6-C7 179°; C3-C4-C9-O10 135°; C4-C9-S11-H20 174° | 25.01

## C=C/C=C(/NC(C)=O)C(=O)c1ccco1

- 1: C1-C2-C3-C4 -179°; C3-C4-N5-C6 -8°; C4-N5-C6-C7 179°; C3-C4-C9-O10 -145°; C4-C9-C11-C12 19° | 0.00
- 2: C1-C2-C3-C4 179°; C3-C4-N5-C6 5°; C4-N5-C6-C7 -173°; C3-C4-C9-O10 144°; C4-C9-C11-C12 -19° | 0.05
- 3: C1-C2-C3-C4 -179°; C3-C4-N5-C6 152°; C4-N5-C6-C7 -178°; C3-C4-C9-O10 -47°; C4-C9-C11-C12 179° | 7.95
- 4: C1-C2-C3-C4 45°; C3-C4-N5-C6 0°; C4-N5-C6-C7 173°; C3-C4-C9-O10 -146°; C4-C9-C11-C12 -164° | 10.58
- 5: C1-C2-C3-C4 180°; C3-C4-N5-C6 5°; C4-N5-C6-C7 174°; C3-C4-C9-O10 35°; C4-C9-C11-C12 -175° | 11.59

## C=C/C=C(\NC(C)=O)C(=O)c1ccco1

- 1: C1-C2-C3-C4 176°; C3-C4-N5-C6 56°; C4-N5-C6-C7 166°; C3-C4-C9-O10 153°; C4-C9-C11-C12 -28° | 0.00
- 2: C1-C2-C3-C4 -174°; C3-C4-N5-C6 63°; C4-N5-C6-C7 -6°; C3-C4-C9-O10 155°; C4-C9-C11-C12 166° | 9.27
- 3: C1-C2-C3-C4 -174°; C3-C4-N5-C6 -145°; C4-N5-C6-C7 -178°; C3-C4-C9-O10 34°; C4-C9-C11-C12 -175° | 9.34
- 4: C1-C2-C3-C4 -179°; C3-C4-N5-C6 -58°; C4-N5-C6-C7 -169°; C3-C4-C9-O10 13°; C4-C9-C11-C12 -169° | 12.73
- 5: C1-C2-C3-C4 -175°; C3-C4-N5-C6 62°; C4-N5-C6-C7 -6°; C3-C4-C9-O10 148°; C4-C9-C11-C12 -25° | 13.62

## C=C/C=C(/NC(C)=O)C(=O)c1cccs1

- 1: C1-C2-C3-C4 179°; C3-C4-N5-C6 10°; C4-N5-C6-C7 -179°; C3-C4-C9-O10 143°; C4-C9-C11-C12 -19° | 0.00
- 2: C1-C2-C3-C4 179°; C3-C4-N5-C6 -7°; C4-N5-C6-C7 179°; C3-C4-C9-O10 -142°; C4-C9-C11-C12 -163° | 5.21
- 3: C1-C2-C3-C4 -180°; C3-C4-N5-C6 3°; C4-N5-C6-C7 -174°; C3-C4-C9-O10 143°; C4-C9-C11-C12 160° | 5.43
- 4: C1-C2-C3-C4 180°; C3-C4-N5-C6 147°; C4-N5-C6-C7 174°; C3-C4-C9-O10 118°; C4-C9-C11-C12 -10° | 9.74
- 5: C1-C2-C3-C4 42°; C3-C4-N5-C6 -4°; C4-N5-C6-C7 177°; C3-C4-C9-O10 -139°; C4-C9-C11-C12 17° | 14.60

## C=C/C=C(\NC(C)=O)C(=O)c1cccs1

- 1: C1-C2-C3-C4 177°; C3-C4-N5-C6 57°; C4-N5-C6-C7 165°; C3-C4-C9-O10 152°; C4-C9-C11-C12 -29° | 0.00
- 2: C1-C2-C3-C4 177°; C3-C4-N5-C6 56°; C4-N5-C6-C7 170°; C3-C4-C9-O10 153°; C4-C9-C11-C12 157° | 4.59
- 3: C1-C2-C3-C4 179°; C3-C4-N5-C6 -52°; C4-N5-C6-C7 -164°; C3-C4-C9-O10 167°; C4-C9-C11-C12 156° | 7.56
- 4: C1-C2-C3-C4 -174°; C3-C4-N5-C6 -137°; C4-N5-C6-C7 -178°; C3-C4-C9-O10 34°; C4-C9-C11-C12 -173° | 13.30
- 5: C1-C2-C3-C4 -175°; C3-C4-N5-C6 62°; C4-N5-C6-C7 -6°; C3-C4-C9-O10 147°; C4-C9-C11-C12 162° | 16.18